Calculated bond strengths (gas phase, 298.15 K, ±0.5 kcal/mol)

CN(C[Si](C)(C)C)C(=O)CS

| bond | radicals formed | bond dissociation enthalpy (kcal/mol) |
| --- | --- | --- |
| C-N | methyl radical ([CH3]) + C[Si](C)(C)C[N]C(=O)CS | 82.0 |
| C-N | C[N]C(=O)CS + [CH2][Si](C)(C)C | 85.9 |
| C-Si | [CH2]N(C)C(=O)CS + C[Si](C)C | 81.7 |
| C-Si | CN(C[Si](C)C)C(=O)CS + methyl radical ([CH3]) | 92.5 |
| C-N | C[N]C[Si](C)(C)C + O=[C]CS | 88.4 |
| C-C | CN([C]=O)C[Si](C)(C)C + [CH2]S | 78.9 |
| C-S | [CH2]C(=O)N(C)C[Si](C)(C)C + sulfanyl radical ([SH]) | 71.2 |
| C-H | [CH2]N(C[Si](C)(C)C)C(=O)CS + hydrogen atom ([H]) | 92.3 |
| C-H | CN([CH][Si](C)(C)C)C(=O)CS + hydrogen atom ([H]) | 89.9 |
| C-H | [CH2][Si](C)(C)CN(C)C(=O)CS + hydrogen atom ([H]) | 100.8 |
| C-H | CN(C[Si](C)(C)C)C(=O)[CH]S + hydrogen atom ([H]) | 85.0 |
| S-H | CN(C[Si](C)(C)C)C(=O)C[S] + hydrogen atom ([H]) | 87.9 |

COC(=O)CNC(=O)C(N)[N+](=O)[O-]

| bond | radicals formed | bond dissociation enthalpy (kcal/mol) |
| --- | --- | --- |
| C-O | methyl radical ([CH3]) + NC(C(=O)NCC([O])=O)[N+](=O)[O-] | 90.5 |
| C-O | methoxy radical (C[O]) + NC(C(=O)NC[C]=O)[N+](=O)[O-] | 102.0 |
| C-C | CO[C]=O + [CH2]NC(=O)C(N)[N+](=O)[O-] | 86.0 |
| C-N | [CH2]C(=O)OC + [NH]C(=O)C(N)[N+](=O)[O-] | 94.2 |
| C-N | COC(=O)C[NH] + NC([C]=O)[N+](=O)[O-] | 101.0 |
| C-C | COC(=O)CN[C]=O + N[CH][N+](=O)[O-] | 70.6 |
| C-N | COC(=O)CNC(=O)[CH][N+](=O)[O-] + amino radical ([NH2]) | 86.8 |
| C-H | [CH2]OC(=O)CNC(=O)C(N)[N+](=O)[O-] + hydrogen atom ([H]) | 99.1 |
| C-H | COC(=O)[CH]NC(=O)C(N)[N+](=O)[O-] + hydrogen atom ([H]) | 85.4 |
| N-H | COC(=O)C[N]C(=O)C(N)[N+](=O)[O-] + hydrogen atom ([H]) | 110.6 |
| C-H | COC(=O)CNC(=O)[C](N)[N+](=O)[O-] + hydrogen atom ([H]) | 75.7 |
| N-H | COC(=O)CNC(=O)C([NH])[N+](=O)[O-] + hydrogen atom ([H]) | 103.8 |
| C-N | COC(=O)CNC(=O)[CH]N + O=[N+][O-] | 48.2 |

C#CCC(=O)c1cccc(C(F)(F)F)c1

| bond | radicals formed | bond dissociation enthalpy (kcal/mol) |
| --- | --- | --- |
| C-C | [C]#C + [CH2]C(=O)c1cccc(C(F)(F)F)c1 | 117.7 |
| C-C | C#C[CH2] + O=[C]c1cccc(C(F)(F)F)c1 | 72.2 |
| C-C | C#CC[C]=O + FC(F)(F)c1c[c]ccc1 | 98.8 |
| C-C | C#CCC(=O)c1c[c]ccc1 + F[C](F)F | 110.1 |
| C-F | C#CCC(=O)c1cccc([C](F)F)c1 + fluorine atom ([F]) | 119.2 |
| C-H | [C]#CCC(=O)c1cccc(C(F)(F)F)c1 + hydrogen atom ([H]) | 134.0 |
| C-H | C#C[CH]C(=O)c1cccc(C(F)(F)F)c1 + hydrogen atom ([H]) | 85.6 |
| C-H | C#CCC(=O)c1[c]ccc(C(F)(F)F)c1 + hydrogen atom ([H]) | 112.9 |
| C-H | C#CCC(=O)c1c[c]cc(C(F)(F)F)c1 + hydrogen atom ([H]) | 113.5 |
| C-H | C#CCC(=O)c1cc[c]c(C(F)(F)F)c1 + hydrogen atom ([H]) | 114.4 |
| C-H | C#CCC(=O)c1[c]c(C(F)(F)F)ccc1 + hydrogen atom ([H]) | 113.4 |

COC(=O)C(C(=O)O)c1ccccc1

| bond | radicals formed | bond dissociation enthalpy (kcal/mol) |
| --- | --- | --- |
| C-O | methyl radical ([CH3]) + [O]C(=O)C(C(=O)O)c1ccccc1 | 89.2 |
| C-O | methoxy radical (C[O]) + O=[C]C(C(=O)O)c1ccccc1 | 100.9 |
| C-C | CO[C]=O + O=C(O)[CH]c1ccccc1 | 73.8 |
| C-C | COC(=O)[CH]c1ccccc1 + O=[C]O | 73.0 |
| C-O | COC(=O)C([C]=O)c1ccccc1 + hydroxyl radical ([OH]) | 109.3 |
| C-C | COC(=O)[CH]C(=O)O + phenyl radical ([c]1ccccc1) | 93.2 |
| C-H | [CH2]OC(=O)C(C(=O)O)c1ccccc1 + hydrogen atom ([H]) | 100.4 |
| C-H | COC(=O)[C](C(=O)O)c1ccccc1 + hydrogen atom ([H]) | 86.4 |
| O-H | COC(=O)C(C([O])=O)c1ccccc1 + hydrogen atom ([H]) | 110.2 |
| C-H | COC(=O)C(C(=O)O)c1[c]cccc1 + hydrogen atom ([H]) | 113.5 |
| C-H | COC(=O)C(C(=O)O)c1c[c]ccc1 + hydrogen atom ([H]) | 113.0 |
| C-H | COC(=O)C(C(=O)O)c1cc[c]cc1 + hydrogen atom ([H]) | 113.1 |

CCCN=CCC(F)(F)F

| bond | radicals formed | bond dissociation enthalpy (kcal/mol) |
| --- | --- | --- |
| C-C | methyl radical ([CH3]) + [CH2]CN=CCC(F)(F)F | 90.4 |
| C-C | ethyl radical ([CH2]C) + [CH2]N=CCC(F)(F)F | 77.7 |
| C-N | [CH2]CC + [N]=CCC(F)(F)F | 77.1 |
| C-C | [CH]=NCCC + [CH2]C(F)(F)F | 91.7 |
| C-C | [CH2]C=NCCC + F[C](F)F | 88.7 |
| C-F | CCCN=CC[C](F)F + fluorine atom ([F]) | 127.1 |
| C-H | [CH2]CCN=CCC(F)(F)F + hydrogen atom ([H]) | 101.3 |
| C-H | C[CH]CN=CCC(F)(F)F + hydrogen atom ([H]) | 99.6 |
| C-H | CC[CH]N=CCC(F)(F)F + hydrogen atom ([H]) | 85.9 |
| C-H | CCCN=[C]CC(F)(F)F + hydrogen atom ([H]) | 98.0 |
| C-H | CCCN=C[CH]C(F)(F)F + hydrogen atom ([H]) | 91.9 |

C#CCCC(=O)C(=O)CCC

| bond | radicals formed | bond dissociation enthalpy (kcal/mol) |
| --- | --- | --- |
| C-C | [C]#C + [CH2]CC(=O)C(=O)CCC | 125.1 |
| C-C | C#C[CH2] + [CH2]C(=O)C(=O)CCC | 71.7 |
| C-C | C#CC[CH2] + CCCC(=O)[C]=O | 84.6 |
| C-C | C#CCC[C]=O + CCC[C]=O | 73.8 |
| C-C | C#CCCC(=O)[C]=O + [CH2]CC | 84.5 |
| C-C | C#CCCC(=O)C([CH2])=O + ethyl radical ([CH2]C) | 82.2 |
| C-C | C#CCCC(=O)C(=O)C[CH2] + methyl radical ([CH3]) | 90.0 |
| C-H | [C]#CCCC(=O)C(=O)CCC + hydrogen atom ([H]) | 133.4 |
| C-H | C#C[CH]CC(=O)C(=O)CCC + hydrogen atom ([H]) | 89.4 |
| C-H | C#CC[CH]C(=O)C(=O)CCC + hydrogen atom ([H]) | 91.5 |
| C-H | C#CCCC(=O)C(=O)[CH]CC + hydrogen atom ([H]) | 89.9 |
| C-H | C#CCCC(=O)C(=O)C[CH]C + hydrogen atom ([H]) | 98.8 |
| C-H | C#CCCC(=O)C(=O)CC[CH2] + hydrogen atom ([H]) | 101.9 |

CSc1cc(C(N)=O)cc(O)n1

| bond | radicals formed | bond dissociation enthalpy (kcal/mol) |
| --- | --- | --- |
| C-S | methyl radical ([CH3]) + NC(=O)c1cc(O)nc([S])c1 | 72.7 |
| C-S | C[S] + NC(=O)c1c[c]nc(O)c1 | 85.4 |
| C-C | CSc1c[c]cc(O)n1 + N[C]=O | 99.2 |
| C-N | CSc1cc([C]=O)cc(O)n1 + amino radical ([NH2]) | 99.5 |
| C-O | CSc1cc(C(N)=O)c[c]n1 + hydroxyl radical ([OH]) | 114.9 |
| C-H | [CH2]Sc1cc(C(N)=O)cc(O)n1 + hydrogen atom ([H]) | 94.6 |
| C-H | CSc1[c]c(C(N)=O)cc(O)n1 + hydrogen atom ([H]) | 113.5 |
| N-H | CSc1cc(C([NH])=O)cc(O)n1 + hydrogen atom ([H]) | 111.3 |
| C-H | CSc1cc(C(N)=O)[c]c(O)n1 + hydrogen atom ([H]) | 114.1 |
| O-H | CSc1cc(C(N)=O)cc([O])n1 + hydrogen atom ([H]) | 92.9 |